# Computed conformers of CC(=O)N[C@@]1(/C=N/O)CCC[C@@H](S(N)(=O)=O)C1 (isolated molecules, atoms numbered as in the SMILES, hydrogens last, ±0.004 eV)

{"conformer": "1", "shape": "C1-C2-N4-C5 -177°; C2-N4-C5-C6 58°; N4-C5-C6-N7 108°; C6-N7-O8-H23 -179°; C11-C12-S13-N14 -175°; N4 on C5 equatorial; C6 on C5 axial; S13 on C12 equatorial", "energy_above_the_lowest_ev": 0.000}
{"conformer": "2", "shape": "C1-C2-N4-C5 178°; C2-N4-C5-C6 -59°; N4-C5-C6-N7 -112°; C6-N7-O8-H23 -180°; C11-C12-S13-N14 61°; N4 on C5 equatorial; C6 on C5 axial; S13 on C12 equatorial", "energy_above_the_lowest_ev": 0.000}
{"conformer": "3", "shape": "C1-C2-N4-C5 -177°; C2-N4-C5-C6 179°; N4-C5-C6-N7 -2°; C6-N7-O8-H23 179°; C11-C12-S13-N14 -62°; N4 on C5 equatorial; C6 on C5 axial; S13 on C12 equatorial", "energy_above_the_lowest_ev": 0.007}
{"conformer": "4", "shape": "C1-C2-N4-C5 -179°; C2-N4-C5-C6 57°; N4-C5-C6-N7 107°; C6-N7-O8-H23 180°; C11-C12-S13-N14 -62°; N4 on C5 equatorial; C6 on C5 axial; S13 on C12 equatorial", "energy_above_the_lowest_ev": 0.036}
{"conformer": "5", "shape": "C1-C2-N4-C5 -173°; C2-N4-C5-C6 -57°; N4-C5-C6-N7 147°; C6-N7-O8-H23 175°; C11-C12-S13-N14 -174°; N4 on C5 equatorial; C6 on C5 axial; S13 on C12 equatorial", "energy_above_the_lowest_ev": 0.069}